Heats of reaction (calculated, isolated molecules, 298.15 K, ±0.6 kcal/mol)

reaction,type,ΔH (kcal/mol)
CSCCC(C)C(F)(F)F + ClCl → CSC(Cl)CC(C)C(F)(F)F + Cl,chlorination of a saturated carbon,-29.5
CSCCC(C)C(F)(F)F + C → CSCCC(C)C + FC(F)F,exchange of groups with methane,10.3
CSCCC(C)C(F)(F)F + ClCl → CSCCC(C)(Cl)C(F)(F)F + Cl,chlorination of a saturated carbon,-26.7
CSCCC(C)C(F)(F)F + OO → CC(CCS(C)=O)C(F)(F)F + O,oxidation of the sulfur atom with hydrogen peroxide,-51.9
CSCCC(C)C1CC1 + OO → CC(CCS(C)=O)C1CC1 + O,oxidation of the sulfur atom with hydrogen peroxide,-53.0
CSCCC(C)C1CC1 + C → CCC(C)C1CC1 + CSC,exchange of groups with methane,3.8
CSCCC(C)C1CC1 + [H][H] → CSCCC(C)C(C)C,opening of the three-membered ring with hydrogen,-35.3
CSCCC(C)C1CC1 + ClCl → CSCCC(CCl)C1CC1 + Cl,chlorination of a saturated carbon,-29.3
CSCCC(C)C=O + ClCl → CSC(Cl)CC(C)C=O + Cl,chlorination of a saturated carbon,-29.6
CSCCC(C)C=O + [H][H] → CSCCC(C)CO,hydrogenation of the C=O bond,-16.8
CSCCC(C)C=O + ClCl → CSCCC(C)(Cl)C=O + Cl,chlorination of a saturated carbon,-30.1
CSCCC(C)C=O + OO → CC(C=O)CCS(C)=O + O,oxidation of the sulfur atom with hydrogen peroxide,-52.5
CSCCC(C)N + C → CCC(C)N + CSC,exchange of groups with methane,3.8
CSCCC(C)N + OO → CC(N)CCS(C)=O + O,oxidation of the sulfur atom with hydrogen peroxide,-52.7
CSCCC(C)N + ClCl → CC(N)CCSCCl + Cl,chlorination of a saturated carbon,-27.6
CSCCC(C)N + C → CCCSC + CCN,exchange of groups with methane,6.4
CSCCC(C)N(C)C + C → CCC(C)N(C)C + CSC,exchange of groups with methane,3.6
CSCCC(C)N(C)C + ClCl → CSCCC(C)(Cl)N(C)C + Cl,chlorination of a saturated carbon,-37.1
CSCCC(C)N(C)C + C → CC(C)N(C)C + CCSC,exchange of groups with methane,3.2
CSCCC(C)N(C)C + ClCl → CSCC(Cl)C(C)N(C)C + Cl,chlorination of a saturated carbon,-30.5
CSCCC(C)NC(C)=O + O → CC(=O)O + CSCCC(C)N,hydrolysis of the C(=O)-N bond,5.7
CSCCC(C)NC(C)=O + ClCl → CSCCC(CCl)NC(C)=O + Cl,chlorination of a saturated carbon,-28.2
CSCCC(C)NC(C)=O + OO → CC(=O)NC(C)CCS(C)=O + O,oxidation of the sulfur atom with hydrogen peroxide,-54.4
CSCCC(C)NC(C)=O + C → CCC(C)NC(C)=O + CSC,exchange of groups with methane,3.9
CSCCC(C)O + C → CCCSC + CCO,exchange of groups with methane,8.4
CSCCC(C)O → C=CCCSC + O,loss of water,14.2
CSCCC(C)O → CC=CCSC + O,loss of water,10.5
CSCCC(C)O + C → CC + CSCCCO,exchange of groups with methane,7.0
CSCCC(C)c1ccccc1 + ClCl → CSCCC(C)c1cccc(Cl)c1 + Cl,chlorination of the aromatic ring,-29.9
CSCCC(C)c1ccccc1 + ClCl → CC(CCSCCl)c1ccccc1 + Cl,chlorination of a saturated carbon,-27.6
CSCCC(C)c1ccccc1 + OO → CC(CCS(C)=O)c1ccccc1 + O,oxidation of the sulfur atom with hydrogen peroxide,-53.2
CSCCC(C)c1ccccc1 + ClCl → CSCCC(C)c1ccc(Cl)cc1 + Cl,chlorination of the aromatic ring,-29.5